Isomers of C8H13BrO, computed (gas phase, 298.15 K, machine-learned potential, ±1.9 kJ/mol)

{"isomer": "CC[C@H]1C[C@H](Br)CCC1=O", "delta_h_relative_to_the_lowest_isomer_listed_kj_per_mol": 0}
{"isomer": "CC[C@H]1CCC(=O)[C@H](Br)C1", "delta_h_relative_to_the_lowest_isomer_listed_kj_per_mol": 10}